# Calculated bonds broken and formed (isolated molecules, 298.15 K, bond dissociation enthalpies in kcal/mol, from a machine-learned potential, ±0.6 kcal/mol)

CS(=O)C=C=Cc1ccc(C#N)cc1 + chloromethane, CCl → Cc1ccc(C#N)cc1 + CS(=O)C=C=CCl: ΔH 5.5 kcal/mol
  broken: C-C in CS(=O)C=C=Cc1ccc(C#N)cc1 96.0, C-Cl in chloromethane, CCl 83.6
  formed: C-C in Cc1ccc(C#N)cc1 104.2, C-Cl in CS(=O)C=C=CCl 69.9

O=C(NCCl)c1cccc(F)c1 + hydrogen fluoride, F → FCCl + NC(=O)c1cccc(F)c1: ΔH 9.0 kcal/mol
  broken: C-N in O=C(NCCl)c1cccc(F)c1 93.0, F-H in hydrogen fluoride, F 136.3
  formed: C-F in FCCl 109.7, N-H in NC(=O)c1cccc(F)c1 110.6